Calculated electron affinities of radicals (isolated molecules, 298.15 K, ±0.5 kcal/mol)

radical           anion              electron affinity (kcal/mol)
CC#CCC(=C=O)C[O]  CC#CCC(=C=O)C[O-]  55.7
[NH]c1ccc(Br)s1   [NH-]c1ccc(Br)s1   40.0